Computed bond dissociation enthalpy by substituent (gas phase, 298.15 K, ±2 kJ/mol)

| substituent | molecule | product | bond dissociation enthalpy (kJ/mol) |
| --- | --- | --- | --- |
| methylthio | CSCC(=O)c1cccc(C(=O)O)c1 | CSCC(=O)c1[c]c(C(=O)O)ccc1 + [H] | 471 |
| tert-butyl | CC(C)(C)CC(=O)c1cccc(C(=O)O)c1 | CC(C)(C)CC(=O)c1[c]c(C(=O)O)ccc1 + [H] | 472 |
| trifluoromethyl | O=C(O)c1cccc(C(=O)CC(F)(F)F)c1 | O=C(O)c1[c]c(C(=O)CC(F)(F)F)ccc1 + [H] | 473 |
| carboxy | O=C(O)CC(=O)c1cccc(C(=O)O)c1 | O=C(O)CC(=O)c1[c]c(C(=O)O)ccc1 + [H] | 473 |
| H | CC(=O)c1cccc(C(=O)O)c1 | CC(=O)c1[c]c(C(=O)O)ccc1 + [H] | 473 |
| hydroxymethyl | O=C(O)c1cccc(C(=O)CCO)c1 | O=C(O)c1[c]c(C(=O)CCO)ccc1 + [H] | 474 |
| acetamido | CC(=O)NCC(=O)c1cccc(C(=O)O)c1 | CC(=O)NCC(=O)c1[c]c(C(=O)O)ccc1 + [H] | 474 |
| hydroxy | O=C(O)c1cccc(C(=O)CO)c1 | O=C(O)c1[c]c(C(=O)CO)ccc1 + [H] | 474 |

| substituent | molecule | product | bond dissociation enthalpy (kJ/mol) |
| --- | --- | --- | --- |
| trifluoromethyl | COC(C#N)(CC(F)(F)F)OC | C[O] + CO[C](C#N)CC(F)(F)F | 312 |
| H | COC(C)(C#N)OC | C[O] + CO[C](C)C#N | 320 |
| 4-chlorophenyl | COC(C#N)(Cc1ccc(Cl)cc1)OC | C[O] + CO[C](C#N)Cc1ccc(Cl)cc1 | 322 |
| 4-(trifluoromethyl)phenyl | COC(C#N)(Cc1ccc(C(F)(F)F)cc1)OC | C[O] + CO[C](C#N)Cc1ccc(C(F)(F)F)cc1 | 322 |
| cyano | COC(C#N)(CC#N)OC | C[O] + CO[C](C#N)CC#N | 324 |
| vinyl | C=CCC(C#N)(OC)OC | C=CC[C](C#N)OC + C[O] | 324 |